Calculated bond dissociation enthalpies (isolated molecules, 298.15 K, from a machine-learned potential, ±1.9 kJ/mol)

CN(C)CC=NCC(F)(F)F:

| bond | radicals formed | bond dissociation enthalpy (kJ/mol) |
| --- | --- | --- |
| C-N | C[N]C + [CH2]C=NCC(F)(F)F | 288 |
| C-N | CN(C)CC=[N] + [CH2]C(F)(F)F | 318 |
| C-H | CN(C)[CH]C=NCC(F)(F)F + [H] | 329 |
| C-N | [CH3] + C[N]CC=NCC(F)(F)F | 331 |
| C-C | [CH2]N(C)C + [CH]=NCC(F)(F)F | 349 |
| C-C | [CH2]N=CCN(C)C + F[C](F)F | 368 |
| C-H | CN(C)CC=N[CH]C(F)(F)F + [H] | 379 |
| C-H | [CH2]N(C)CC=NCC(F)(F)F + [H] | 391 |
| C-H | CN(C)C[C]=NCC(F)(F)F + [H] | 408 |
| C-F | CN(C)CC=NC[C](F)F + [F] | 533 |

CN(C)CC=NCCN:

| bond | radicals formed | bond dissociation enthalpy (kJ/mol) |
| --- | --- | --- |
| C-N | C[N]C + [CH2]C=NCCN | 286 |
| C-C | [CH2]N=CCN(C)C + [CH2]N | 303 |
| C-N | CN(C)CC=[N] + [CH2]CN | 320 |
| C-N | [CH3] + C[N]CC=NCCN | 331 |
| C-H | CN(C)[CH]C=NCCN + [H] | 333 |
| C-C | [CH2]N(C)C + [CH]=NCCN | 344 |
| C-N | [CH2]CN=CCN(C)C + [NH2] | 366 |
| C-H | CN(C)CC=N[CH]CN + [H] | 374 |
| C-H | CN(C)CC=NC[CH]N + [H] | 390 |
| C-H | [CH2]N(C)CC=NCCN + [H] | 391 |
| C-H | CN(C)C[C]=NCCN + [H] | 410 |
| N-H | CN(C)CC=NCC[NH] + [H] | 419 |

CN(C)CC=NCCl:

| bond | radicals formed | bond dissociation enthalpy (kJ/mol) |
| --- | --- | --- |
| C-N | C[N]C + [CH2]C=NCCl | 275 |
| C-Cl | [CH2]N=CCN(C)C + [Cl] | 301 |
| C-N | CN(C)CC=[N] + [CH2]Cl | 303 |
| C-H | CN(C)[CH]C=NCCl + [H] | 316 |
| C-N | [CH3] + C[N]CC=NCCl | 331 |
| C-C | [CH2]N(C)C + [CH]=NCCl | 349 |
| C-H | CN(C)CC=N[CH]Cl + [H] | 357 |
| C-H | [CH2]N(C)CC=NCCl + [H] | 391 |
| C-H | CN(C)C[C]=NCCl + [H] | 413 |

CN(C)CC=NCF:

| bond | radicals formed | bond dissociation enthalpy (kJ/mol) |
| --- | --- | --- |
| C-N | C[N]C + [CH2]C=NCF | 285 |
| C-H | CN(C)[CH]C=NCF + [H] | 329 |
| C-N | CN(C)CC=[N] + [CH2]F | 337 |
| C-N | [CH3] + C[N]CC=NCF | 337 |
| C-C | [CH2]N(C)C + [CH]=NCF | 353 |
| C-H | CN(C)CC=N[CH]F + [H] | 358 |
| C-H | [CH2]N(C)CC=NCF + [H] | 395 |
| C-H | CN(C)C[C]=NCF + [H] | 415 |
| C-F | [CH2]N=CCN(C)C + [F] | 438 |

CN(C)CC=NCN:

| bond | radicals formed | bond dissociation enthalpy (kJ/mol) |
| --- | --- | --- |
| C-N | C[N]C + [CH2]C=NCN | 286 |
| C-N | CN(C)CC=[N] + [CH2]N | 294 |
| C-N | [CH2]N=CCN(C)C + [NH2] | 322 |
| C-H | CN(C)CC=N[CH]N + [H] | 327 |
| C-H | CN(C)[CH]C=NCN + [H] | 329 |
| C-N | [CH3] + C[N]CC=NCN | 330 |
| C-C | [CH2]N(C)C + [CH]=NCN | 341 |
| C-H | [CH2]N(C)CC=NCN + [H] | 403 |
| C-H | CN(C)C[C]=NCN + [H] | 406 |
| N-H | CN(C)CC=NC[NH] + [H] | 423 |

CN(C)CC=NCO:

| bond | radicals formed | bond dissociation enthalpy (kJ/mol) |
| --- | --- | --- |
| C-N | C[N]C + [CH2]C=NCO | 286 |
| C-H | CN(C)CC=N[CH]O + [H] | 311 |
| C-N | CN(C)CC=[N] + [CH2]O | 311 |
| C-H | CN(C)[CH]C=NCO + [H] | 330 |
| C-N | [CH3] + C[N]CC=NCO | 331 |
| C-C | [CH2]N(C)C + [CH]=NCO | 345 |
| C-O | [CH2]N=CCN(C)C + [OH] | 357 |
| C-H | [CH2]N(C)CC=NCO + [H] | 389 |
| C-H | CN(C)C[C]=NCO + [H] | 406 |
| O-H | CN(C)CC=NC[O] + [H] | 437 |